Geometry and vibrations (calculated, gas phase, Å, at the energy minimum):

**COc1cccc(CNc2ncncn2)c1, C11H12N4O**

28
COc1cccc(CNc2ncncn2)c1 C11H12N4O
C -1.051 -1.491 2.671
O -0.270 -0.434 3.198
C 0.114 0.535 2.328
C 0.890 1.564 2.872
C 1.320 2.599 2.064
C 0.990 2.622 0.707
C 0.224 1.600 0.167
C -0.120 1.588 -1.301
N 0.605 0.574 -2.046
C 0.155 -0.668 -2.283
N -1.095 -0.994 -1.912
C -1.446 -2.235 -2.228
N -0.697 -3.150 -2.837
C 0.529 -2.706 -3.141
N 1.016 -1.504 -2.902
C -0.221 0.551 0.980
H -0.506 -2.036 1.898
H -1.259 -2.152 3.505
H -1.989 -1.118 2.256
H 1.134 1.528 3.923
H 1.916 3.394 2.488
H 1.330 3.434 0.077
H -1.180 1.396 -1.444
H 0.114 2.556 -1.742
H 1.580 0.714 -2.247
H -2.451 -2.532 -1.952
H 1.190 -3.407 -3.635
H -0.823 -0.227 0.536

Frequencies (harmonic, cm-1): 11, 32, 51, 98, 119, 155, 180, 219, 259, 281, 308, 353, 369, 445, 462, 517, 530, 545, 560, 561, 620, 655, 706, 713, 748, 804, 835, 860, 890, 902, 948, 988, 990, 992, 1008, 1014, 1048, 1083, 1103, 1118, 1167, 1177, 1182, 1186, 1202, 1224, 1261, 1300, 1316, 1344, 1364, 1378, 1401, 1426, 1451, 1470, 1483, 1493, 1506, 1516, 1533, 1580, 1610, 1635, 1648, 1652, 3023, 3072, 3091, 3135, 3160, 3177, 3180, 3185, 3195, 3211, 3215, 3638
Zero-point energy: 6.129 eV
Entropy at 298.15 K (vibrations below 60 cm^-1 counted as 60): 488.0 J/(mol K)
Rotational constants (GHz): 0.910, 0.332, 0.265

**COc1cccc(CO)c1NC(=O)N[C@@]1(Br)CCSC[C@H]1C(C)C, C17H25BrN2O3S**

49
COc1cccc(CO)c1NC(=O)N[C@@]1(Br)CCSC[C@H]1C(C)C C17H25BrN2O3S
C 0.362 4.755 -0.015
O 0.558 3.428 -0.468
C 1.795 3.122 -0.960
C 2.846 4.018 -1.061
C 4.062 3.579 -1.586
C 4.209 2.275 -2.020
C 3.149 1.366 -1.944
C 3.355 -0.036 -2.459
O 4.134 -0.826 -1.582
C 1.948 1.792 -1.388
N 0.816 0.948 -1.264
C 0.841 -0.168 -0.451
O 1.849 -0.634 0.039
N -0.430 -0.691 -0.266
C -0.700 -1.960 0.327
Br 0.135 -3.390 -0.859
C -0.051 -2.113 1.701
C -0.367 -3.418 2.412
S -2.134 -3.663 2.679
C -2.603 -3.527 0.942
C -2.226 -2.207 0.267
C -3.100 -0.981 0.664
C -2.788 -0.267 1.977
C -4.581 -1.357 0.622
H 0.495 5.471 -0.828
H -0.660 4.800 0.346
H 1.047 4.995 0.798
H 2.738 5.040 -0.734
H 4.888 4.273 -1.657
H 5.151 1.939 -2.432
H 3.913 0.014 -3.393
H 2.392 -0.508 -2.669
H 3.599 -0.931 -0.787
H -0.051 1.463 -1.235
H -1.075 -0.449 -1.001
H -0.394 -1.279 2.314
H 1.023 -2.014 1.579
H 0.095 -3.410 3.398
H 0.031 -4.268 1.859
H -2.139 -4.351 0.401
H -3.679 -3.676 0.899
H -2.447 -2.365 -0.795
H -2.954 -0.244 -0.131
H -1.802 0.193 1.961
H -3.518 0.530 2.124
H -2.846 -0.945 2.825
H -4.860 -1.958 1.488
H -4.834 -1.915 -0.280
H -5.190 -0.454 0.643

Frequencies (harmonic, cm-1): 17, 19, 46, 59, 66, 69, 88, 94, 113, 130, 136, 143, 172, 193, 202, 208, 230, 253, 259, 268, 286, 297, 301, 302, 321, 338, 360, 365, 380, 394, 401, 411, 430, 493, 520, 531, 534, 544, 562, 570, 597, 636, 660, 672, 690, 708, 742, 753, 768, 772, 804, 808, 835, 851, 880, 894, 924, 934, 939, 976, 982, 987, 989, 1007, 1028, 1047, 1055, 1074, 1108, 1122, 1128, 1138, 1174, 1180, 1184, 1191, 1195, 1206, 1213, 1225, 1240, 1260, 1264, 1288, 1292, 1293, 1300, 1319, 1335, 1355, 1358, 1364, 1385, 1394, 1404, 1405, 1424, 1448, 1469, 1471, 1477, 1482, 1499, 1500, 1504, 1506, 1513, 1519, 1521, 1525, 1530, 1534, 1551, 1644, 1662, 1779, 2995, 3013, 3029, 3030, 3036, 3040, 3064, 3074, 3080, 3097, 3100, 3106, 3110, 3113, 3121, 3136, 3140, 3146, 3159, 3186, 3202, 3223, 3586, 3591, 3764
Zero-point energy: 11.167 eV
Entropy at 298.15 K (vibrations below 60 cm^-1 counted as 60): 697.6 J/(mol K)
Rotational constants (GHz): 0.308, 0.110, 0.090